Conformers (computed, isolated molecules, atoms numbered as in the SMILES, hydrogens last, machine-learned potential, ±0.4 kJ/mol)

CO[C@H]1CCCC[C@H]1OC(C)=O:

{"conformer": "1", "shape": "C1-O2-C3-C4 81°; C7-C8-O9-C10 -159°; C8-O9-C10-C11 -180°; O2 on C3 axial; O9 on C8 equatorial", "relative_energy_kj_per_mol": 0.0}
{"conformer": "2", "shape": "C1-O2-C3-C4 170°; C7-C8-O9-C10 -90°; C8-O9-C10-C11 -179°; O2 on C3 equatorial; O9 on C8 axial", "relative_energy_kj_per_mol": 0.2}
{"conformer": "3", "shape": "C1-O2-C3-C4 76°; C7-C8-O9-C10 -87°; C8-O9-C10-C11 -179°; O2 on C3 equatorial; O9 on C8 axial", "relative_energy_kj_per_mol": 3.0}
{"conformer": "4", "shape": "C1-O2-C3-C4 -57°; C7-C8-O9-C10 -83°; C8-O9-C10-C11 179°; O2 on C3 equatorial; O9 on C8 axial", "relative_energy_kj_per_mol": 12.3}
{"conformer": "5", "shape": "C1-O2-C3-C4 164°; C7-C8-O9-C10 -140°; C8-O9-C10-C11 -174°", "relative_energy_kj_per_mol": 20.3}

CO[C@H]1CCCC[C@@H]1OC(C)=O:

{"conformer": "1", "shape": "C1-O2-C3-C4 157°; C7-C8-O9-C10 156°; C8-O9-C10-C11 -179°; O2 on C3 axial; O9 on C8 axial", "relative_energy_kj_per_mol": 0.0}
{"conformer": "2", "shape": "C1-O2-C3-C4 82°; C7-C8-O9-C10 87°; C8-O9-C10-C11 178°; O2 on C3 equatorial; O9 on C8 equatorial", "relative_energy_kj_per_mol": 0.1}
{"conformer": "3", "shape": "C1-O2-C3-C4 71°; C7-C8-O9-C10 83°; C8-O9-C10-C11 -179°; O2 on C3 axial; O9 on C8 axial", "relative_energy_kj_per_mol": 1.3}
{"conformer": "4", "shape": "C1-O2-C3-C4 163°; C7-C8-O9-C10 84°; C8-O9-C10-C11 180°; O2 on C3 axial; O9 on C8 axial", "relative_energy_kj_per_mol": 1.6}
{"conformer": "5", "shape": "C1-O2-C3-C4 -73°; C7-C8-O9-C10 89°; C8-O9-C10-C11 -180°; O2 on C3 equatorial; O9 on C8 equatorial", "relative_energy_kj_per_mol": 6.5}

CO[C@H]1CCCC[C@H]1S(C)(=O)=O:

{"conformer": "1", "shape": "C1-O2-C3-C4 83°; C7-C8-S9-C10 49°; O2 on C3 axial; S9 on C8 equatorial", "relative_energy_kj_per_mol": 0.0}
{"conformer": "2", "shape": "C1-O2-C3-C4 126°; C7-C8-S9-C10 -74°; O2 on C3 axial; S9 on C8 equatorial", "relative_energy_kj_per_mol": 12.4}
{"conformer": "3", "shape": "C1-O2-C3-C4 70°; C7-C8-S9-C10 158°; O2 on C3 axial; S9 on C8 equatorial", "relative_energy_kj_per_mol": 16.6}
{"conformer": "4", "shape": "C1-O2-C3-C4 161°; C7-C8-S9-C10 96°; O2 on C3 equatorial; S9 on C8 axial", "relative_energy_kj_per_mol": 20.1}

CO[C@H]1CCCC[C@@H]1SC:

{"conformer": "1", "shape": "C1-O2-C3-C4 82°; C7-C8-S9-C10 153°; O2 on C3 equatorial; S9 on C8 equatorial", "relative_energy_kj_per_mol": 0.0}
{"conformer": "2", "shape": "C1-O2-C3-C4 162°; C7-C8-S9-C10 75°; O2 on C3 axial; S9 on C8 axial", "relative_energy_kj_per_mol": 3.2}
{"conformer": "3", "shape": "C1-O2-C3-C4 69°; C7-C8-S9-C10 76°; O2 on C3 axial; S9 on C8 axial", "relative_energy_kj_per_mol": 3.2}
{"conformer": "4", "shape": "C1-O2-C3-C4 86°; C7-C8-S9-C10 66°; O2 on C3 equatorial; S9 on C8 equatorial", "relative_energy_kj_per_mol": 6.8}